# Bonds broken and formed (calculated, gas phase, 298.15 K, bond dissociation enthalpies in kJ/mol, ±2 kJ/mol)

CC(=O)CC1COCO1 + CCl → C + CC(=O)C(Cl)C1COCO1
Broken: H-C in CC(=O)CC1COCO1 392.0, C-Cl in CCl 349.7
Formed: H-C in C 438.0, C-Cl in CC(=O)C(Cl)C1COCO1 316.5
ΔH = 741.7 - 754.5 = -12.8 kJ/mol